# Reaction enthalpies from bond strengths (calculated, isolated molecules, 298.15 K, bond dissociation enthalpies in kJ/mol, ±2 kJ/mol)

CS(=O)(=O)C(N)C(=O)NCC(N)=O + S (hydrogen sulfide) -> NC(=O)CS + CS(=O)(=O)C(N)C(N)=O; broken C-N in CS(=O)(=O)C(N)C(=O)NCC(N)=O 409.4, S-H in S (hydrogen sulfide) 380.5; formed C-S in NC(=O)CS 299.2, N-H in CS(=O)(=O)C(N)C(N)=O 480.5; ΔH 789.9 - 779.7 = 10.2 kJ/mol

CC(=O)CC(=O)Nc1ccccc1 + CCl (chloromethane) -> CNc1ccccc1 + CC(=O)CC(=O)Cl; broken N-C in CC(=O)CC(=O)Nc1ccccc1 361.3, C-Cl in CCl (chloromethane) 349.7; formed N-C in CNc1ccccc1 301.0, C-Cl in CC(=O)CC(=O)Cl 347.3; ΔH 711.0 - 648.3 = 62.7 kJ/mol